Vibrations (computed, isolated molecules, harmonic)

**C=C[C@@H]1[C@H](N(C)C)[C@@H](Oc2cnsc2)N(C#N)[C@H]1NN, C12H18N6OS**

Harmonic vibrations (cm^-1): 11, 34, 43, 52, 70, 89, 105, 112, 122, 146, 160, 193, 228, 245, 262, 274, 281, 295, 315, 342, 355, 365, 372, 412, 452, 496, 502, 514, 531, 582, 603, 615, 649, 684, 709, 732, 774, 782, 805, 810, 880, 888, 890, 905, 920, 940, 970, 992, 998, 1010, 1013, 1054, 1069, 1080, 1082, 1112, 1131, 1141, 1164, 1188, 1197, 1204, 1229, 1246, 1256, 1282, 1288, 1308, 1317, 1324, 1330, 1348, 1368, 1387, 1404, 1414, 1416, 1427, 1445, 1465, 1477, 1497, 1500, 1512, 1513, 1517, 1580, 1671, 1693, 2270, 2950, 2959, 2995, 3052, 3090, 3090, 3093, 3103, 3132, 3140, 3144, 3152, 3208, 3237, 3248, 3456, 3469, 3595
Zero-point energy: 193.8 kcal/mol
Entropy at 298.15 K (vibrations below 60 cm^-1 counted as 60): 609.4 J/(mol K)
Rotational constants (GHz): 0.487, 0.216, 0.186

**C=C[C@@H]1[C@@](F)(CN)NC[C@@]1(N)C#Cc1ccccn1, C14H17FN4**

Harmonic vibrations (cm^-1): 7, 24, 28, 65, 70, 110, 121, 129, 149, 165, 212, 248, 256, 270, 306, 333, 351, 355, 365, 408, 410, 444, 479, 495, 525, 540, 557, 576, 626, 640, 656, 694, 726, 739, 751, 791, 793, 838, 872, 897, 907, 932, 952, 972, 984, 989, 1005, 1012, 1027, 1031, 1048, 1063, 1070, 1086, 1100, 1114, 1144, 1165, 1166, 1203, 1215, 1241, 1262, 1269, 1282, 1308, 1312, 1314, 1328, 1343, 1387, 1398, 1440, 1462, 1470, 1476, 1502, 1502, 1534, 1611, 1632, 1655, 1660, 1689, 2302, 3018, 3046, 3074, 3106, 3110, 3144, 3172, 3175, 3193, 3210, 3216, 3238, 3486, 3516, 3576, 3595, 3603
Zero-point energy: 185.9 kcal/mol
Entropy at 298.15 K (vibrations below 60 cm^-1 counted as 60): 574.9 J/(mol K)
Rotational constants (GHz): 0.868, 0.162, 0.156

**C=C[C@@H]1[C@@](N)(C#Cc2ccccn2)CN[C@]1(F)CN, C14H17FN4**

Harmonic vibrations (cm^-1): 7, 26, 30, 52, 77, 111, 129, 151, 180, 204, 229, 239, 258, 287, 311, 321, 341, 360, 378, 398, 408, 432, 447, 496, 532, 557, 559, 575, 604, 637, 645, 686, 724, 751, 786, 792, 807, 851, 878, 907, 918, 936, 950, 963, 985, 991, 1005, 1013, 1034, 1037, 1048, 1066, 1070, 1103, 1116, 1138, 1150, 1165, 1166, 1199, 1202, 1249, 1264, 1284, 1296, 1311, 1317, 1322, 1333, 1346, 1366, 1389, 1412, 1462, 1467, 1495, 1500, 1502, 1505, 1611, 1632, 1664, 1680, 1688, 2290, 3047, 3060, 3073, 3099, 3119, 3143, 3152, 3176, 3194, 3209, 3217, 3240, 3487, 3515, 3561, 3565, 3595
Zero-point energy: 186.2 kcal/mol
Entropy at 298.15 K (vibrations below 60 cm^-1 counted as 60): 569.4 J/(mol K)
Rotational constants (GHz): 0.908, 0.158, 0.154